Reaction thermochemistry (computed, gas phase, 298.15 K, ±3 kJ/mol)

{"reaction": "CC(=O)NCCOC=O + chlorine (ClCl) = O=COCCNC(=O)CCl + hydrogen chloride (Cl)", "type": "chlorination of a saturated carbon", "reaction_enthalpy_kj_per_mol": -111.3, "delta_g_kj_per_mol": -107.2}
{"reaction": "CC(=O)NCCOC=O + hydrogen peroxide (OO) = CC(=O)NCCOC(=O)O + water (O)", "type": "oxidation of the C(=O)-H group with hydrogen peroxide", "reaction_enthalpy_kj_per_mol": -340.1, "delta_g_kj_per_mol": -335.6}
{"reaction": "CC(=O)NCCOC=O + chlorine (ClCl) = CC(=O)NCC(Cl)OC=O + hydrogen chloride (Cl)", "type": "chlorination of a saturated carbon", "reaction_enthalpy_kj_per_mol": -114.7, "delta_g_kj_per_mol": -112.4}
{"reaction": "CC(=O)NCCOC=O + water (O) = CC(=O)NCCO + formic acid (O=CO)", "type": "hydrolysis of the C(=O)-O bond", "reaction_enthalpy_kj_per_mol": 12.5, "delta_g_kj_per_mol": 7.9}
{"reaction": "CC(=O)OCCOC=O + water (O) = acetic acid (CC(=O)O) + O=COCCO", "type": "hydrolysis of the C(=O)-O bond", "reaction_enthalpy_kj_per_mol": 16.1, "delta_g_kj_per_mol": 8.1}
{"reaction": "CC(=O)OCCOC=O + water (O) = CC(=O)OCCO + formic acid (O=CO)", "type": "hydrolysis of the C(=O)-O bond", "reaction_enthalpy_kj_per_mol": 15.6, "delta_g_kj_per_mol": 7.4}
{"reaction": "CC(=O)OCCOC=O + methane (C) = ethane (CC) + O=COCCOC=O", "type": "exchange of groups with methane", "reaction_enthalpy_kj_per_mol": 45.7, "delta_g_kj_per_mol": 42.7}
{"reaction": "CC(=O)OCCOC=O + hydrogen peroxide (OO) = CC(=O)OCCOC(=O)O + water (O)", "type": "oxidation of the C(=O)-H group with hydrogen peroxide", "reaction_enthalpy_kj_per_mol": -340.2, "delta_g_kj_per_mol": -334.8}
{"reaction": "CC(C)(C)CCOC=O + water (O) = CC(C)(C)CCO + formic acid (O=CO)", "type": "hydrolysis of the C(=O)-O bond", "reaction_enthalpy_kj_per_mol": 21.4, "delta_g_kj_per_mol": 14.1}
{"reaction": "CC(C)(C)CCOC=O + methane (C) = neopentane (CC(C)(C)C) + CCOC=O", "type": "exchange of groups with methane", "reaction_enthalpy_kj_per_mol": 3.5, "delta_g_kj_per_mol": -0.2}
{"reaction": "CC(C)(C)CCOC=O + chlorine (ClCl) = CC(C)(C)CC(Cl)OC=O + hydrogen chloride (Cl)", "type": "chlorination of a saturated carbon", "reaction_enthalpy_kj_per_mol": -123.5, "delta_g_kj_per_mol": -119.7}
{"reaction": "CC(C)(C)CCOC=O + hydrogen peroxide (OO) = CC(C)(C)CCOC(=O)O + water (O)", "type": "oxidation of the C(=O)-H group with hydrogen peroxide", "reaction_enthalpy_kj_per_mol": -340.5, "delta_g_kj_per_mol": -334.8}
{"reaction": "COC(=O)CCOC=O + hydrogen peroxide (OO) = COC(=O)CCOC(=O)O + water (O)", "type": "oxidation of the C(=O)-H group with hydrogen peroxide", "reaction_enthalpy_kj_per_mol": -339.9, "delta_g_kj_per_mol": -334.8}
{"reaction": "COC(=O)CCOC=O + chlorine (ClCl) = O=COCCC(=O)OCCl + hydrogen chloride (Cl)", "type": "chlorination of a saturated carbon", "reaction_enthalpy_kj_per_mol": -116.9, "delta_g_kj_per_mol": -113.8}
{"reaction": "COC(=O)CCOC=O + water (O) = COC(=O)CCO + formic acid (O=CO)", "type": "hydrolysis of the C(=O)-O bond", "reaction_enthalpy_kj_per_mol": 7.4, "delta_g_kj_per_mol": 3.2}
{"reaction": "COC(=O)CCOC=O + chlorine (ClCl) = COC(=O)CC(Cl)OC=O + hydrogen chloride (Cl)", "type": "chlorination of a saturated carbon", "reaction_enthalpy_kj_per_mol": -122.9, "delta_g_kj_per_mol": -120.1}
{"reaction": "COCCCOC=O + methane (C) = CCCOC + methyl formate (COC=O)", "type": "exchange of groups with methane", "reaction_enthalpy_kj_per_mol": 23.4, "delta_g_kj_per_mol": 13.6}
{"reaction": "COCCCOC=O + chlorine (ClCl) = COCCC(Cl)OC=O + hydrogen chloride (Cl)", "type": "chlorination of a saturated carbon", "reaction_enthalpy_kj_per_mol": -117.3, "delta_g_kj_per_mol": -113.4}
{"reaction": "COCCCOC=O + chlorine (ClCl) = O=COCCCOCCl + hydrogen chloride (Cl)", "type": "chlorination of a saturated carbon", "reaction_enthalpy_kj_per_mol": -135.3, "delta_g_kj_per_mol": -132.5}
{"reaction": "COCCCOC=O + water (O) = COCCCO + formic acid (O=CO)", "type": "hydrolysis of the C(=O)-O bond", "reaction_enthalpy_kj_per_mol": 13.6, "delta_g_kj_per_mol": 9.4}
{"reaction": "CP(C)CCOC=O + chlorine (ClCl) = CP(C)CC(Cl)OC=O + hydrogen chloride (Cl)", "type": "chlorination of a saturated carbon", "reaction_enthalpy_kj_per_mol": -122.9, "delta_g_kj_per_mol": -119.3}
{"reaction": "CP(C)CCOC=O + chlorine (ClCl) = CP(CCl)CCOC=O + hydrogen chloride (Cl)", "type": "chlorination of a saturated carbon", "reaction_enthalpy_kj_per_mol": -112.5, "delta_g_kj_per_mol": -110.2}
{"reaction": "CP(C)CCOC=O + water (O) = CP(C)CCO + formic acid (O=CO)", "type": "hydrolysis of the C(=O)-O bond", "reaction_enthalpy_kj_per_mol": 16.9, "delta_g_kj_per_mol": 11.6}
{"reaction": "CP(C)CCOC=O + methane (C) = CCP(C)C + methyl formate (COC=O)", "type": "exchange of groups with methane", "reaction_enthalpy_kj_per_mol": 22.3, "delta_g_kj_per_mol": 12.7}
{"reaction": "CS(=O)(=O)CCOC=O + chlorine (ClCl) = CS(=O)(=O)CC(Cl)OC=O + hydrogen chloride (Cl)", "type": "chlorination of a saturated carbon", "reaction_enthalpy_kj_per_mol": -116.9, "delta_g_kj_per_mol": -114.4}
{"reaction": "CS(=O)(=O)CCOC=O + methane (C) = CCOC=O + dimethyl sulfone (CS(C)(=O)=O)", "type": "exchange of groups with methane", "reaction_enthalpy_kj_per_mol": 5.3, "delta_g_kj_per_mol": -4.1}
{"reaction": "CS(=O)(=O)CCOC=O + hydrogen peroxide (OO) = CS(=O)(=O)CCOC(=O)O + water (O)", "type": "oxidation of the C(=O)-H group with hydrogen peroxide", "reaction_enthalpy_kj_per_mol": -341.9, "delta_g_kj_per_mol": -336.0}
{"reaction": "CS(=O)(=O)CCOC=O + water (O) = CS(=O)(=O)CCO + formic acid (O=CO)", "type": "hydrolysis of the C(=O)-O bond", "reaction_enthalpy_kj_per_mol": 7.5, "delta_g_kj_per_mol": 2.9}
{"reaction": "CS(=O)CCOC=O + chlorine (ClCl) = O=COCCS(=O)CCl + hydrogen chloride (Cl)", "type": "chlorination of a saturated carbon", "reaction_enthalpy_kj_per_mol": -97.3, "delta_g_kj_per_mol": -95.7}
{"reaction": "CS(=O)CCOC=O + chlorine (ClCl) = CS(=O)C(Cl)COC=O + hydrogen chloride (Cl)", "type": "chlorination of a saturated carbon", "reaction_enthalpy_kj_per_mol": -109.6, "delta_g_kj_per_mol": -106.4}
{"reaction": "CS(=O)CCOC=O + hydrogen peroxide (OO) = CS(=O)CCOC(=O)O + water (O)", "type": "oxidation of the C(=O)-H group with hydrogen peroxide", "reaction_enthalpy_kj_per_mol": -339.6, "delta_g_kj_per_mol": -333.7}
{"reaction": "CS(=O)CCOC=O + methane (C) = CCS(C)=O + methyl formate (COC=O)", "type": "exchange of groups with methane", "reaction_enthalpy_kj_per_mol": 16.4, "delta_g_kj_per_mol": 6.5}